## Proton affinities, calculated (gas phase, 298.15 K, ±2 kJ/mol)

### CC(=O)N1CCN(C(F)(F)F)CC1

ion formed: atom, proton affinity (kJ/mol)
CC(=[OH+])N1CCN(C(F)(F)F)CC1: O, 895.8
CC(=O)N1CC[NH+](C(F)(F)F)CC1: N, 841.3

### CC(=O)NCC(=O)N=CCO

CC(=O)NCC(=O)[NH+]=CCO: N, 929.7
CC(=[OH+])NCC(=O)N=CCO: O, 909.4
CC(=O)NCC(=[OH+])N=CCO: O, 881.6

### C=Cc1nccc(Cc2ccccc2)n1

C=Cc1nccc(Cc2ccccc2)[nH+]1: N, 953.5
C=Cc1nc(Cc2ccccc2)cc[nH+]1: N, 939.1